Conformers (computed, isolated molecules, atoms numbered as in the SMILES, hydrogens last, from a machine-learned potential, ±0.1 kcal/mol)

**C[C@@H]1CCc2c(C(N)=O)cn(/C=N/OC#N)c2CC1**

conformer: shape, ΔE (kcal/mol)
1: C5-C6-C7-N8 158°; C6-C7-N8-H28 -174°; C10-N11-C12-N13 3°; C12-N13-O14-C15 -178°, 0.00
2: C5-C6-C7-N8 161°; C6-C7-N8-H28 -174°; C10-N11-C12-N13 -1°; C12-N13-O14-C15 -178°, 0.79
3: C5-C6-C7-N8 159°; C6-C7-N8-H28 -22°; C10-N11-C12-N13 5°; C12-N13-O14-C15 -177°, 0.96
4: C5-C6-C7-N8 -157°; C6-C7-N8-H28 26°; C10-N11-C12-N13 -179°; C12-N13-O14-C15 -179°, 1.36
5: C5-C6-C7-N8 -17°; C6-C7-N8-H28 -18°; C10-N11-C12-N13 171°; C12-N13-O14-C15 -178°, 1.93

**C[C@@H]1CCc2c(C(N)=O)cn(/C=N\OC#N)c2CC1**

1: C5-C6-C7-N8 158°; C6-C7-N8-H28 -174°; C10-N11-C12-N13 17°; C12-N13-O14-C15 175°, 0.00
2: C5-C6-C7-N8 -158°; C6-C7-N8-H28 23°; C10-N11-C12-N13 -20°; C12-N13-O14-C15 -174°, 0.15
3: C5-C6-C7-N8 -161°; C6-C7-N8-H28 174°; C10-N11-C12-N13 6°; C12-N13-O14-C15 179°, 0.60